**Conformers of C/C=C/C(=O)CN(C)C (computed, gas phase, atoms numbered as in the SMILES, hydrogens last, machine-learned potential, ±0.1 kcal/mol)**

{"conformer": "1", "shape": "C2-C3-C4-O5 3°; C3-C4-C6-N7 42°; C4-C6-N7-C8 68°", "delta_e_kcal_per_mol": 0.00}
{"conformer": "2", "shape": "C2-C3-C4-O5 -178°; C3-C4-C6-N7 59°; C4-C6-N7-C8 62°", "delta_e_kcal_per_mol": 0.39}
{"conformer": "3", "shape": "C2-C3-C4-O5 0°; C3-C4-C6-N7 -180°; C4-C6-N7-C8 65°", "delta_e_kcal_per_mol": 1.25}
{"conformer": "4", "shape": "C2-C3-C4-O5 180°; C3-C4-C6-N7 -180°; C4-C6-N7-C8 -66°", "delta_e_kcal_per_mol": 1.43}
{"conformer": "5", "shape": "C2-C3-C4-O5 -180°; C3-C4-C6-N7 179°; C4-C6-N7-C8 -168°", "delta_e_kcal_per_mol": 1.79}